Effects of one substituent (calculated, isolated molecules, 298.15 K, machine-learned potential, ±2 kJ/mol)

**Deprotonation enthalpy**

substituent,molecule,product,deprotonation enthalpy (kJ/mol)
4-cyanophenyl,COCNC(C(=O)O)c1ccc(C#N)cc1,COCNC(C(=O)[O-])c1ccc(C#N)cc1,1359.0
cyanomethyl,COCNC(CC#N)C(=O)O,COCNC(CC#N)C(=O)[O-],1371.0
2-furyl,COCNC(C(=O)O)c1ccco1,COCNC(C(=O)[O-])c1ccco1,1403.2
aminomethyl,COCNC(CN)C(=O)O,COCNC(CN)C(=O)[O-],1406.9
H,COCNCC(=O)O,COCNCC(=O)[O-],1413.7

**Hydrogenation of the C#C bond to C=C with [H][H]**

substituent,molecule,product,reaction enthalpy (kJ/mol)
fluoro,C[Si](C)(C)CC#CF,C[Si](C)(C)CC=CF,-239.2
hydroxy,C[Si](C)(C)CC#CO,C[Si](C)(C)CC=CO,-208.7
methylsulfonyl,C[Si](C)(C)CC#CS(C)(=O)=O,C[Si](C)(C)CC=CS(C)(=O)=O,-191.6
formyl,C[Si](C)(C)CC#CC=O,C[Si](C)(C)CC=CC=O,-183.2
H,C#CC[Si](C)(C)C,C=CC[Si](C)(C)C,-161.0